**Calculated reaction energies (isolated molecules, 298.15 K, machine-learned potential, ±3 kJ/mol)**

{"reaction": "OB(O)C(Cl)CCC(F)(F)F + chlorine (ClCl) → OB(O)C(Cl)CC(Cl)C(F)(F)F + hydrogen chloride (Cl)", "delta_h_kj_per_mol": -108}
{"reaction": "OB(O)C(Cl)CCC(F)(F)F + water (O) → OB(O)C(O)CCC(F)(F)F + hydrogen chloride (Cl)", "delta_h_kj_per_mol": 27}
{"reaction": "OB(O)C(Cl)CCC(F)(F)F → OB(O)C=CCC(F)(F)F + hydrogen chloride (Cl)", "delta_h_kj_per_mol": 60}
{"reaction": "OB(O)C(Cl)CCC(F)(F)F + chlorine (ClCl) → OB(O)C(Cl)(Cl)CCC(F)(F)F + hydrogen chloride (Cl)", "delta_h_kj_per_mol": -112}
{"reaction": "OB(O)C(Cl)CCC(F)(F)F + methane (C) → CCCC(F)(F)F + OB(O)CCl", "delta_h_kj_per_mol": 15}
{"reaction": "OB(O)C(Cl)CCC(F)(F)F + methane (C) → CC(Cl)B(O)O + CCC(F)(F)F", "delta_h_kj_per_mol": 9}